Distorted molecules, computed positions (Å), relaxed positions (Å), forces (kJ/mol/Å, ±0.9) and work on the way back, half of force times distance (kJ/mol). Atoms in the order of the SMILES, hydrogens last

# CS(=O)(=O)[C@@H]1NC(=O)[C@H]1c1ccco1

atom x y z x0 y0 z0 Fx Fy Fz work
C1 0.987 2.678 -0.595 0.893 2.700 -0.645 -415.6 87.9 -159.8 24.5
S2 0.573 2.297 1.042 0.573 2.297 1.042 47.2 -13.2 64.5 0.0
O3 -0.287 3.297 1.608 -0.287 3.297 1.608 3.4 -5.1 -18.2 0.0
O4 1.813 1.968 1.679 1.813 1.968 1.679 0.6 -11.6 36.9 0.0
C5 -0.407 0.802 0.896 -0.407 0.802 0.896 -4.0 2.9 -10.4 0.0
N6 -0.784 0.278 2.188 -0.784 0.278 2.188 -0.2 5.3 0.0 0.0
C7 -0.134 -0.923 2.044 -0.134 -0.923 2.044 1.9 -7.5 4.1 0.0
O8 -0.055 -1.900 2.730 -0.055 -1.900 2.730 -0.8 6.6 -4.8 0.0
C9 0.398 -0.507 0.653 0.398 -0.507 0.653 1.4 0.2 0.4 0.0
C10 -0.032 -1.350 -0.477 -0.032 -1.350 -0.477 0.5 0.0 -0.7 0.0
C11 -0.684 -2.534 -0.562 -0.684 -2.534 -0.562 0.2 -1.3 0.6 0.0
C12 -0.807 -2.821 -1.961 -0.807 -2.821 -1.961 1.0 2.4 -0.9 0.0
C13 -0.223 -1.788 -2.611 -0.223 -1.788 -2.611 -0.9 -2.1 -0.2 0.0
O14 0.261 -0.874 -1.724 0.261 -0.874 -1.724 0.1 1.5 1.0 0.0
H15 -0.046 2.918 -1.145 -0.046 2.918 -1.145 201.3 -47.8 106.0 0.0
H16 1.412 1.870 -1.117 1.412 1.870 -1.117 81.0 -90.7 -32.1 0.0
H17 1.527 3.584 -0.625 1.527 3.584 -0.625 85.5 75.4 14.5 0.0
H18 -1.228 0.998 0.207 -1.228 0.998 0.207 -1.6 -1.7 -0.2 0.0
H19 -1.315 0.685 2.941 -1.315 0.685 2.941 0.7 -0.8 -0.6 0.0
H20 1.474 -0.332 0.671 1.474 -0.332 0.671 -0.8 0.1 0.1 0.0
H21 -1.012 -3.131 0.271 -1.012 -3.131 0.271 -0.2 0.7 -0.2 0.0
H22 -1.266 -3.680 -2.416 -1.266 -3.680 -2.416 -0.5 -1.0 0.0 0.0
H23 -0.072 -1.558 -3.649 -0.072 -1.558 -3.649 0.0 -0.2 0.1 0.0

Sum of the work: 24.5 kJ/mol. Energy above the relaxed shape: 26.4 kJ/mol

# COC(=O)[C@@H]1C[C@H]1C1CC1

atom x y z x0 y0 z0 Fx Fy Fz work
C1 -1.505 3.756 0.473 -1.505 3.756 0.473 -1.7 0.5 3.1 0.0
O2 -0.843 2.538 0.828 -0.843 2.538 0.828 0.4 -1.9 -2.6 0.0
C3 -0.453 1.797 -0.224 -0.453 1.797 -0.224 0.4 1.8 2.2 0.0
O4 -0.636 2.124 -1.371 -0.636 2.124 -1.371 -0.4 -0.7 -0.3 0.0
C5 0.210 0.551 0.207 0.210 0.551 0.207 0.8 -2.4 -1.4 0.0
C6 1.288 -0.002 -0.698 1.288 -0.002 -0.698 -2.0 2.2 -1.5 0.0
C7 -0.031 -0.686 -0.636 -0.031 -0.686 -0.636 1.2 -1.4 -0.6 0.0
C8 -0.215 -2.005 0.034 -0.215 -2.005 0.034 -11.0 -10.0 -2.2 0.0
C9 0.823 -2.572 0.959 0.823 -2.572 0.959 -4.0 -10.8 -0.3 0.0
C10 0.610 -3.185 -0.397 0.610 -3.185 -0.397 -167.1 -323.9 -8.1 0.0
H11 -0.856 4.377 -0.137 -0.856 4.377 -0.137 1.5 1.0 -0.8 0.0
H12 -1.734 4.246 1.413 -1.734 4.246 1.413 0.0 -0.4 -1.2 0.0
H13 -2.415 3.544 -0.081 -2.415 3.544 -0.081 -0.2 -0.1 -0.3 0.0
H14 0.321 0.409 1.270 0.321 0.409 1.270 -0.2 0.2 1.1 0.0
H15 2.140 -0.452 -0.213 2.140 -0.452 -0.213 1.6 -0.5 0.7 0.0
H16 1.497 0.576 -1.585 1.497 0.576 -1.585 0.5 0.2 0.1 0.0
H17 -0.669 -0.509 -1.492 -0.669 -0.509 -1.492 -0.3 0.2 -0.3 0.0
H18 -1.240 -2.222 0.305 -1.240 -2.222 0.305 2.4 2.0 0.3 0.0
H19 0.473 -3.116 1.822 0.473 -3.116 1.822 -0.2 1.5 1.0 0.0
H20 1.732 -2.014 1.120 1.732 -2.014 1.120 3.6 -1.1 -0.5 0.0
H21 0.042 -4.347 -0.464 0.136 -4.154 -0.453 179.1 359.8 17.0 43.2
H22 1.367 -2.998 -1.144 1.367 -2.998 -1.144 -4.3 -16.2 -5.4 0.0

Sum of the work: 43.2 kJ/mol. Energy above the relaxed shape: 53.5 kJ/mol